## Bonds broken and formed, computed (isolated molecules, 298.15 K, bond dissociation enthalpies in kJ/mol, machine-learned potential, ±2 kJ/mol)

ON=Cn1nnnc1O + ammonia (N) → hydroxylamine (NO) + ON=Cn1cnnn1
Broken: O-C in ON=Cn1nnnc1O 508.2, N-H in ammonia (N) 448.6
Formed: O-N in hydroxylamine (NO) 265.9, C-H in ON=Cn1cnnn1 508.8
ΔH = 956.8 - 774.7 = 182.1 kJ/mol